Tautomers (computed, gas phase, 298.15 K, ±0.03 eV):

tautomer A: tautomer B | ΔH (A to B) (eV) | ΔG (A to B) (eV) | B at equilibrium (%)
- CS(=O)(=O)CC(O)=Nc1cccc(F)c1: CS(=O)(=O)CC(=O)Nc1cccc(F)c1 | -0.567 | -0.573 | >99
- CS(=O)(=O)C=C(O)Nc1cccc(F)c1: CS(=O)(=O)CC(=O)Nc1cccc(F)c1 | -0.653 | -0.671 | >99